Isomers, computed (gas phase, 298.15 K)

**C15H21BN2O4S (±0.3 kcal/mol)**

isomer,relative enthalpy (kcal/mol)
COC(=O)[C@H]1C[C@](/C=C\c2ncsn2)(B(O)O)[C@@H]2CCCC[C@@H]12,0.0
COC(=O)[C@H]1C[C@](/C=C/c2ncsn2)(B(O)O)[C@H]2CCCC[C@@H]21,0.1
COC(=O)[C@H]1C[C@](/C=C\c2ncsn2)(B(O)O)[C@H]2CCCC[C@@H]21,0.7
COC(=O)[C@H]1C[C@](/C=C/c2ncsn2)(B(O)O)[C@@H]2CCCC[C@H]12,1.0

**C8H14ClP (±0.2 kcal/mol)**

isomer,relative enthalpy (kcal/mol)
CP(C)[C@H]1CCC=C[C@H]1Cl,0.0
CP(C)[C@H]1CCC=C[C@@H]1Cl,0.0

**C15H27NO3 (±0.3 kcal/mol)**

isomer,relative enthalpy (kcal/mol)
CC(=O)N[C@H]1C[C@H]2O[C@H]2[C@@H](CCO)C[C@H]1C(C)(C)C,0.0
CC(=O)N[C@H]1C[C@H]2O[C@H]2[C@H](CCO)C[C@@H]1C(C)(C)C,4.0
CC(=O)N[C@H]1C[C@H]2O[C@H]2[C@@H](CCO)C[C@@H]1C(C)(C)C,5.6
CC(=O)N[C@H]1C[C@H]2O[C@@H]2[C@H](CCO)C[C@H]1C(C)(C)C,23.0

**C10H9NO2S (±0.2 kcal/mol)**

isomer,relative enthalpy (kcal/mol)
N#CC[C@H]1C(=O)OC[C@H]1c1cccs1,0.0
N#CC[C@H]1C(=O)OC[C@@H]1c1cccs1,0.1

**C9H15NO3 (±0.6 kcal/mol)**

isomer,relative enthalpy (kcal/mol)
C=C[C@H](OC(=O)CC(N)=O)C(C)C,0.0
C=C[C@H](NC(C)=O)OC(=O)CCC,3.6
C=C[C@H](CC(C)=O)OC(=O)CCN,18.4
C=C[C@H](OC(=O)CC(C)=O)N(C)C,27.5
C=C[C@H](CN)OC/C=C/CC(=O)O,37.5
C=C[C@H](CO)OC/C=C\NC(C)=O,37.5
C=C[C@H](NC(C)=O)OC/C=C/CO,38.4
C=C[C@H](OC)OC/C=C\NC(C)=O,43.0
C=C[C@H](CN)OC/C=C/OC(C)=O,44.7
C=C[C@H](OC/C=C/COC)C(N)=O,50.3
C=C[C@H](OC(=O)CN(C)C)[C@H]1CO1,62.9
C=C[C@H](OC/C=C/[N+](=O)[O-])C(C)C,106.7

**C14H17F3N4O2S (±0.3 kcal/mol)**

isomer,relative enthalpy (kcal/mol)
CC(C)C[C@](C)(CC#N)[C@H]1O[C@H](OC(F)(F)F)c2nncnc2S1,0.0
CC(C)C[C@](C)(CC#N)[C@@H]1O[C@@H](OC(F)(F)F)c2nncnc2S1,0.2
CC(C)C[C@](C)(CC#N)[C@H]1O[C@@H](OC(F)(F)F)c2nncnc2S1,3.0
CC(C)C[C@](C)(CC#N)[C@@H]1O[C@H](OC(F)(F)F)c2nncnc2S1,3.3